Computed geometry (gas phase, Å, at the energy minimum)

CC(=O)Nc1cc(C)cc2snnc12, C9H9N3OS:

23
CC(=O)Nc1cc(C)cc2snnc12
S 2.731 2.529 1.392
H -2.744 -2.383 2.468
C -0.190 0.140 -0.971
C 1.030 0.749 0.991
H 1.893 2.777 -1.622
H -2.255 -3.803 1.543
H -1.117 -3.041 2.679
C -1.463 -1.976 0.819
H -0.936 1.549 -3.257
N 1.399 0.642 2.310
N -0.497 -1.065 1.169
C 0.468 1.173 -1.681
C 0.078 -0.085 0.365
C -1.910 -2.861 1.956
O -1.939 -2.049 -0.296
H -0.911 -0.481 -1.476
N 2.274 1.495 2.671
H 0.681 2.190 -3.564
C 0.129 1.358 -3.133
C 1.397 1.992 -1.069
H -0.161 -1.074 2.119
C 1.675 1.767 0.286
H 0.367 0.457 -3.699

Rotational constants (GHz): 0.901, 0.467, 0.309

CCO[C@@H]1CCCC[C@@H]2SCCCS[C@H]21, C12H22OS2:

37
CCO[C@@H]1CCCC[C@@H]2SCCCS[C@H]21
C -2.499 1.819 2.527
C -2.330 2.584 1.223
C -0.162 1.584 -0.363
H 0.742 -3.551 -0.970
H -0.957 1.529 -1.112
H -0.607 -3.286 0.151
H 1.643 -1.715 -2.104
C 1.443 -0.730 -1.678
S -0.612 2.937 0.777
H -0.487 -1.354 -1.049
H -3.542 1.506 2.607
C 0.484 -3.257 0.054
S -1.507 -0.401 1.138
H 0.771 0.321 1.098
H -2.825 3.552 1.285
H -0.567 0.907 2.874
O 0.941 -1.945 0.319
C 0.954 0.217 -2.769
H 2.314 1.884 -2.789
H 0.811 -5.210 0.883
C 1.151 2.058 -1.008
H 1.225 3.143 -0.925
C 0.423 -0.966 -0.569
H 0.860 -3.893 2.064
C 1.287 1.679 -2.479
H -2.295 2.480 3.373
H 2.217 -4.139 0.961
H 1.386 -0.062 -3.729
H -0.127 0.096 -2.881
H 2.385 -0.387 -1.244
H -1.928 -0.055 3.437
H 1.985 1.652 -0.432
C 1.134 -4.184 1.052
H -2.773 2.036 0.394
C 0.005 0.221 0.325
H 0.645 2.326 -3.081
C -1.586 0.604 2.640

Rotational constants (GHz): 0.600, 0.396, 0.258

CCO[C@@H]1CCCC[C@H]2SCCCS[C@H]12, C12H22OS2:

37
CCO[C@@H]1CCCC[C@H]2SCCCS[C@H]12
S -0.738 1.466 -0.850
H 3.920 2.838 0.542
H 2.895 3.842 1.578
H 0.984 -0.879 -1.942
H 2.663 -0.621 -1.512
S -2.673 -1.074 0.693
C -0.174 0.121 0.245
H 2.530 3.685 -0.146
H -2.058 1.781 1.096
H 0.845 -4.135 0.111
C 2.897 3.157 0.732
H -0.021 -3.362 -1.197
H 2.370 1.410 1.894
C 2.015 1.966 1.017
C -3.536 1.373 -0.423
C 1.345 -0.090 0.047
H -4.303 1.618 0.315
H -1.085 -3.094 1.025
C 0.583 -3.161 -0.307
C 1.710 -0.987 -1.132
H 0.990 2.297 1.213
H 2.322 -3.006 -1.542
O 2.050 1.123 -0.119
C -3.482 -0.134 -0.626
C -2.227 1.996 0.041
H -2.957 -0.375 -1.550
C 1.868 -2.449 -0.720
H -4.491 -0.537 -0.706
C -0.967 -1.179 0.057
H -1.074 -1.366 -1.012
H 1.713 -0.568 0.966
C -0.301 -2.413 0.692
H -0.340 0.473 1.266
H 0.264 -2.132 1.585
H 2.581 -2.488 0.108
H -2.273 3.079 -0.070
H -3.845 1.828 -1.368

Rotational constants (GHz): 0.572, 0.426, 0.277

CCc1cc([C@@H](O)CO)ccn1, C9H13NO2:

25
CCc1cc([C@@H](O)CO)ccn1
H 0.882 1.217 0.649
H 3.651 -2.242 -2.116
H -0.614 -0.209 3.383
H -2.362 -0.213 3.137
C 0.008 0.753 0.218
H -2.243 2.098 2.201
H -0.492 2.097 2.405
C -1.500 0.423 3.330
C -1.358 1.461 2.219
O 3.183 -1.433 -2.323
C -1.222 0.806 0.875
C 0.099 0.112 -1.010
H -3.151 -0.790 -1.196
H -1.634 0.905 4.298
C -1.059 -0.454 -1.537
H 2.080 -1.664 -0.571
H 1.236 -2.131 -2.070
O 2.339 0.901 -1.206
H 3.192 0.651 -1.573
C 1.942 -1.424 -1.628
H -1.052 -0.952 -2.498
C 1.404 -0.009 -1.744
H 1.239 0.205 -2.806
N -2.332 0.252 0.373
C -2.236 -0.359 -0.810

Rotational constants (GHz): 1.772, 0.497, 0.437